Enthalpies of isomers (computed, gas phase, 298.15 K, ±1 kJ/mol)

**C11H11NO4**

isomer: enthalpy above the lowest of these (kJ/mol)
- CC(=O)Oc1cccc(/C=C\C[N+](=O)[O-])c1: 0
- CC(=O)Oc1cccc(/C=C/C[N+](=O)[O-])c1: 0

**C11H21N**

- CN[C@@H]1CCC[C@@H]2CCC[C@@H]2C1: 0
- CN[C@@H]1CCC[C@H]2CCC[C@@H]2C1: 2
- CN[C@@H]1CCC[C@@H]2CCC[C@H]2C1: 3
- CN[C@@H]1CCC[C@H]2CCC[C@H]2C1: 7